## Enthalpies of homolysis, calculated (gas phase, 298.15 K, ±2 kJ/mol)

### CC(=O)c1cc(C(N)=O)n[nH]1

bond: radicals formed, enthalpy of homolysis (kJ/mol)
- C-H: CC(=O)c1[c]c(C(N)=O)n[nH]1 + [H], 511.8
- N-H: CC(=O)c1cc(C([NH])=O)n[nH]1 + [H], 484.0
- N-H: CC(=O)C1=CC(C(N)=O)=N[N]1 + [H], 469.6
- C-C: CC(=O)c1c[c]n[nH]1 + N[C]=O, 456.0
- C-C: C[C]=O + NC(=O)c1c[c][nH]n1, 449.7
- C-N: CC(=O)c1cc([C]=O)n[nH]1 + [NH2], 430.3
- C-H: [CH2]C(=O)c1cc(C(N)=O)n[nH]1 + [H], 402.5
- C-C: [CH3] + NC(=O)c1cc([C]=O)[nH]n1, 372.4

### CC(=O)c1cc(C)[nH]n1

- C-H: CC(=O)c1[c]c(C)[nH]n1 + [H], 510.1
- C-C: CC(=O)c1c[c][nH]n1 + [CH3], 467.8
- N-H: CC(=O)C1=N[N]C(C)=C1 + [H], 445.0
- C-C: C[C]=O + Cc1c[c]n[nH]1, 436.0
- C-H: [CH2]C(=O)c1cc(C)[nH]n1 + [H], 401.4
- C-H: [CH2]c1cc(C(C)=O)n[nH]1 + [H], 378.1
- C-C: [CH3] + Cc1cc([C]=O)n[nH]1, 365.6

### CC(=O)c1cc(C2CC2)n[nH]1

- C-H: CC(=O)c1[c]c(C2CC2)n[nH]1 + [H], 503.7
- C-C: CC(=O)c1c[c]n[nH]1 + [CH]1CC1, 499.2
- C-H: CC(=O)c1cc(C2[CH]C2)n[nH]1 + [H], 454.9
- C-C: C[C]=O + [c]1cc(C2CC2)n[nH]1, 448.2
- N-H: CC(=O)C1=CC(C2CC2)=N[N]1 + [H], 438.5
- C-H: CC(=O)c1cc([C]2CC2)n[nH]1 + [H], 424.4
- C-H: [CH2]C(=O)c1cc(C2CC2)n[nH]1 + [H], 402.6
- C-C: [CH3] + O=[C]c1cc(C2CC2)n[nH]1, 367.8

### CC(=O)c1cc(C=O)[nH]n1

- C-H: CC(=O)c1[c]c(C=O)[nH]n1 + [H], 512.3
- N-H: CC(=O)C1=N[N]C(C=O)=C1 + [H], 471.2
- C-C: CC(=O)c1c[c][nH]n1 + [CH]=O, 444.4
- C-C: C[C]=O + O=Cc1c[c]n[nH]1, 436.8
- C-H: [CH2]C(=O)c1cc(C=O)[nH]n1 + [H], 401.3
- C-H: CC(=O)c1cc([C]=O)[nH]n1 + [H], 387.9
- C-C: [CH3] + O=[C]c1cc(C=O)[nH]n1, 369.0

### CC(=O)c1cc(C=O)n[nH]1

- C-H: CC(=O)c1[c]c(C=O)n[nH]1 + [H], 510.5
- N-H: CC(=O)C1=CC(C=O)=N[N]1 + [H], 473.6
- C-C: C[C]=O + O=Cc1c[c][nH]n1, 447.4
- C-C: CC(=O)c1c[c]n[nH]1 + [CH]=O, 435.8
- C-H: [CH2]C(=O)c1cc(C=O)n[nH]1 + [H], 402.6
- C-H: CC(=O)c1cc([C]=O)n[nH]1 + [H], 386.8
- C-C: [CH3] + O=[C]c1cc(C=O)n[nH]1, 372.4

### CC(=O)c1cc(CN)[nH]n1

- C-H: CC(=O)c1[c]c(CN)[nH]n1 + [H], 509.9
- N-H: CC(=O)C1=N[N]C(CN)=C1 + [H], 452.5
- C-C: CC(=O)c1c[c][nH]n1 + [CH2]N, 440.0
- C-C: C[C]=O + NCc1c[c]n[nH]1, 437.1
- N-H: CC(=O)c1cc(C[NH])[nH]n1 + [H], 420.0
- C-H: [CH2]C(=O)c1cc(CN)[nH]n1 + [H], 401.3
- C-C: [CH3] + NCc1cc([C]=O)n[nH]1, 365.5
- C-H: CC(=O)c1cc([CH]N)[nH]n1 + [H], 350.5
- C-N: [CH2]c1cc(C(C)=O)n[nH]1 + [NH2], 315.0

### CC(=O)c1cc(Cc2ccccc2)n[nH]1

- C-H: CC(=O)c1[c]c(Cc2ccccc2)n[nH]1 + [H], 504.3
- C-H: CC(=O)c1cc(Cc2cc[c]cc2)n[nH]1 + [H], 472.5
- C-H: CC(=O)c1cc(Cc2[c]cccc2)n[nH]1 + [H], 471.0
- C-H: CC(=O)c1cc(Cc2c[c]ccc2)n[nH]1 + [H], 470.8
- N-H: CC(=O)C1=CC(Cc2ccccc2)=N[N]1 + [H], 451.7
- C-C: C[C]=O + [c]1cc(Cc2ccccc2)n[nH]1, 447.5
- C-C: CC(=O)c1c[c]n[nH]1 + [CH2]c1ccccc1, 407.8
- C-H: [CH2]C(=O)c1cc(Cc2ccccc2)n[nH]1 + [H], 402.7
- C-C: [CH2]c1cc(C(C)=O)[nH]n1 + [c]1ccccc1, 389.8
- C-C: [CH3] + O=[C]c1cc(Cc2ccccc2)n[nH]1, 368.7
- C-H: CC(=O)c1cc([CH]c2ccccc2)n[nH]1 + [H], 344.1

### CC(=O)c1cc(Cl)[nH]n1

- C-H: CC(=O)c1[c]c(Cl)[nH]n1 + [H], 515.6
- N-H: CC(=O)C1=N[N]C(Cl)=C1 + [H], 439.4
- C-C: C[C]=O + Clc1c[c]n[nH]1, 433.9
- C-Cl: CC(=O)c1c[c][nH]n1 + [Cl], 420.1
- C-H: [CH2]C(=O)c1cc(Cl)[nH]n1 + [H], 401.3
- C-C: [CH3] + O=[C]c1cc(Cl)[nH]n1, 367.8